## Computed conformers (gas phase, atoms numbered as in the SMILES, hydrogens last, from a machine-learned potential, ±0.1 kcal/mol)

### CC(=O)[C@H](Cc1ccc(C)cc1)C(=O)O

conformer,shape,relative energy (kcal/mol)
1,C1-C2-C4-C5 -103°; C2-C4-C5-C6 59°; C4-C5-C6-C7 76°; C2-C4-C13-O14 -147°; C4-C13-O15-H29 -9°; hydrogen bond O15-H···O3 1.79 Å,0.00
2,C1-C2-C4-C5 -124°; C2-C4-C5-C6 64°; C4-C5-C6-C7 -93°; C2-C4-C13-O14 125°; C4-C13-O15-H29 179°,0.70
3,C1-C2-C4-C5 -79°; C2-C4-C5-C6 -62°; C4-C5-C6-C7 94°; C2-C4-C13-O14 -165°; C4-C13-O15-H29 -2°; hydrogen bond O15-H···O3 1.72 Å,1.15
4,C1-C2-C4-C5 -57°; C2-C4-C5-C6 -57°; C4-C5-C6-C7 -66°; C2-C4-C13-O14 -177°; C4-C13-O15-H29 1°; hydrogen bond O15-H···O3 1.68 Å,1.41
5,C1-C2-C4-C5 88°; C2-C4-C5-C6 170°; C4-C5-C6-C7 -84°; C2-C4-C13-O14 84°; C4-C13-O15-H29 179°,1.53

### C#Cn1nnnc1Oc1ccccc1C(=O)Nc1ccccc1

conformer,shape,relative energy (kcal/mol)
1,N6-C7-O8-C9 -14°; C7-O8-C9-C10 -90°; C13-C14-C15-O16 -55°; C14-C15-N17-C18 175°; C15-N17-C18-C19 -177°; hydrogen bond N17-H···N6 2.15 Å,0.00
2,N6-C7-O8-C9 21°; C7-O8-C9-C10 -131°; C13-C14-C15-O16 -134°; C14-C15-N17-C18 178°; C15-N17-C18-C19 17°,0.99
3,N6-C7-O8-C9 19°; C7-O8-C9-C10 -131°; C13-C14-C15-O16 -131°; C14-C15-N17-C18 174°; C15-N17-C18-C19 34°,1.10
4,N6-C7-O8-C9 -8°; C7-O8-C9-C10 107°; C13-C14-C15-O16 -26°; C14-C15-N17-C18 179°; C15-N17-C18-C19 -4°,1.51